Heats of reaction (calculated, isolated molecules, 298.15 K, ±2 kJ/mol)

{"reaction": "CSCN=C=N + ClCl → CSC(Cl)N=C=N + Cl", "reaction_enthalpy_kj_per_mol": -114, "delta_g_kj_per_mol": -112}
{"reaction": "CSCN=C=N + OO → CS(=O)CN=C=N + O", "reaction_enthalpy_kj_per_mol": -224, "delta_g_kj_per_mol": -214}
{"reaction": "O=[N+]([O-])C(Cl)CCCl + 3 [H][H] → NC(Cl)CCCl + 2 O", "reaction_enthalpy_kj_per_mol": -480, "delta_g_kj_per_mol": -465}
{"reaction": "O=[N+]([O-])C(Cl)CCCl + O → O=[N+]([O-])C(Cl)CCO + Cl", "reaction_enthalpy_kj_per_mol": 20, "delta_g_kj_per_mol": 21}